**Geometry (computed, isolated molecules, Å, at the energy minimum)**

27
C13H8N4O2
C 4.105 1.527 2.101
C -3.682 -2.244 -0.619
H -4.471 -2.769 -1.145
N -3.036 -1.202 -2.679
C -2.230 -0.365 -3.289
C 1.841 0.763 2.034
C 2.907 1.268 2.760
C -2.833 -1.376 -1.347
N -3.553 -2.435 0.671
H 0.882 0.536 2.475
C -1.819 -0.738 -0.611
C 4.184 1.266 0.741
H -2.396 -0.220 -4.349
N -1.694 -0.920 0.732
H 5.097 1.452 0.194
C 2.049 0.548 0.679
C 0.155 0.860 -0.621
H 2.807 1.457 3.819
N 3.164 0.777 0.024
C -2.554 -1.741 1.282
H -2.472 -1.892 2.349
C -1.180 0.337 -2.648
O 1.010 -0.016 -0.057
O 0.273 2.052 -0.596
H -0.560 1.016 -3.214
H 4.961 1.920 2.628
C -0.954 0.139 -1.313

Structure: O=C(Oc1ccccn1)c1ccnc2cncnc12

34
C14H17NO2
H -2.375 0.672 0.038
H 4.771 3.937 -1.889
H 4.491 2.709 0.248
C -1.738 -0.139 0.383
C 3.742 2.629 -0.527
H 0.217 -1.525 1.805
C 3.901 3.316 -1.724
H -2.605 -3.432 0.166
C -1.030 -2.214 -0.761
H -0.869 -2.686 -1.729
C -0.926 -0.693 -0.835
H -1.759 -2.853 2.295
O 0.495 1.112 -1.310
C -2.560 -1.363 0.891
C 2.612 1.845 -0.339
H -0.025 0.889 1.325
H -3.169 -2.232 -0.993
C -0.585 -0.997 2.323
N 3.019 3.264 -2.725
H -0.262 -0.837 3.351
H -2.551 -1.485 3.058
C 0.484 -0.183 -0.871
H 1.221 2.457 -3.355
C -1.902 -1.774 2.231
H 2.451 1.293 0.574
C -0.905 0.303 1.591
H -1.415 -0.336 -1.742
H -1.527 0.936 2.227
C 1.701 1.789 -1.381
H -3.603 -1.096 1.054
C -2.435 -2.423 -0.207
C 1.940 2.503 -2.547
O 1.473 -0.782 -0.550
H -0.277 -2.603 -0.076

Structure: O=C(Oc1cccnc1)[C@H]1CC[C@H]2CCC[C@H]21

32
C12H16N2O2
C 2.127 1.331 0.376
N -1.621 0.445 -0.785
C 0.831 -0.601 0.060
H -3.369 0.543 0.303
H 3.775 3.833 2.678
C -0.740 -2.492 -0.353
H -4.040 -1.680 0.207
H -0.208 0.335 -2.310
H -3.163 -2.040 -1.253
C 3.325 3.113 2.008
H 0.763 -1.755 -1.693
C -3.093 -1.503 -0.304
O 0.948 -0.903 1.213
H -3.650 0.245 -1.412
H -0.046 -3.077 0.251
C -0.846 -0.337 -1.741
C 0.034 -1.341 -0.989
C -2.994 -0.001 -0.566
C 4.091 2.476 1.042
H -1.093 -3.143 -1.157
N 2.016 2.895 2.175
C -1.940 -2.094 0.508
H -2.295 -2.998 1.007
H -1.477 -0.874 -2.458
H -1.621 1.419 -1.049
H 5.146 2.693 0.951
H -1.629 -1.403 1.291
H 4.021 1.028 -0.571
O 1.466 0.480 -0.494
C 1.431 2.014 1.366
C 3.478 1.556 0.200
H 0.372 1.835 1.501

Structure: O=C(Oc1cccnc1)[C@H]1CCCCNC1

44
C17H22N2O2S
N 1.683 -6.203 -2.514
H 0.543 1.718 -3.165
C -1.052 1.161 1.898
H -1.266 -0.234 -0.410
H 2.075 -4.107 0.732
H -2.866 2.888 2.692
H -1.084 0.860 2.947
H -2.979 4.284 0.493
H 2.383 -6.595 0.752
C 0.026 0.326 1.197
C 0.143 0.947 -2.512
H 0.781 1.981 -0.748
O 0.087 -2.585 0.221
O 1.530 -2.733 -1.539
C -1.978 4.604 0.797
H -1.057 5.344 2.607
C -0.870 2.676 1.896
H 1.013 0.780 1.332
H 0.057 -0.665 1.646
H -1.612 3.280 3.867
H -0.002 3.880 0.303
C -1.956 4.799 2.309
S -1.508 2.556 -0.927
N 0.690 -0.742 -0.980
H 2.147 0.159 -2.218
C 0.700 -2.057 -0.677
C 2.138 -6.074 -0.162
H -2.819 5.350 2.678
H 2.111 -7.854 -1.369
C 1.650 -4.101 -1.374
H 1.072 -0.969 -3.045
C -0.106 1.442 -1.095
C -1.889 3.364 2.817
C -0.979 3.460 0.547
C 1.119 -0.202 -2.279
C 1.515 -4.880 -2.514
C 1.985 -6.779 -1.349
H 1.268 -4.408 -3.456
C -0.249 0.154 -0.287
H -1.729 5.496 0.226
C 1.972 -4.696 -0.165
H -2.032 0.913 1.482
H 0.130 2.886 2.288
H -0.787 0.572 -2.943

Structure: O=C(Oc1cccnc1)N1CC[C@H]2S[C@H]3CCC[C@H]3CC[C@@H]21

44
C17H22N2O2S
H 2.318 5.658 3.193
H 1.465 -2.426 -1.438
O -0.505 2.108 2.647
C 0.829 -2.032 -4.060
C 0.524 -2.816 -1.838
C -0.174 3.423 2.922
H 2.146 -3.747 -4.373
H -1.872 -0.655 -1.076
H -0.639 0.196 -3.188
H 1.758 -1.476 -3.908
C -0.241 -1.904 0.714
H -1.434 -2.627 2.405
C -0.101 -0.473 0.159
N -0.998 5.514 3.735
H -2.206 3.865 3.419
C 1.123 3.906 2.851
H -0.122 -4.675 -2.703
S -0.565 -3.233 -0.459
H -0.446 -0.571 3.235
N -0.514 0.319 1.323
H -1.132 0.944 -1.023
H -1.078 -2.188 -3.074
H 1.573 -4.685 -2.256
O 0.521 2.214 0.608
C -0.103 1.594 1.438
H 0.674 -2.140 1.262
H 1.928 3.278 2.504
C 0.785 -4.068 -2.683
H 0.377 -1.659 -4.978
C -1.133 -0.461 2.394
C -0.162 -0.377 -2.390
C -0.917 -0.122 -1.086
C 1.330 5.224 3.230
H -2.340 -1.758 1.161
C 0.249 5.984 3.662
C -1.196 4.250 3.363
H 0.389 7.013 3.964
H 0.485 -4.039 -4.841
H 0.946 -0.246 -0.050
C -1.397 -1.794 1.708
C 1.112 -3.545 -4.100
H 0.849 0.032 -2.288
C -0.071 -1.825 -2.840
H -2.038 0.021 2.754

Structure: O=C(Oc1cccnc1)N1CC[C@H]2S[C@H]3CCC[C@@H]3CC[C@H]21

21
C9H6N4O2
C 3.732 -1.952 0.895
C 0.824 -0.209 -0.339
C -2.053 2.923 -0.951
N 3.002 -1.015 0.293
H -4.153 2.950 -1.410
C 1.692 -1.231 0.356
C -1.284 0.818 -0.202
H -2.783 -0.703 -0.093
H -0.000 2.532 -0.400
O 1.149 0.366 -1.335
N -3.586 1.084 -0.766
O -0.339 -0.058 0.323
H 4.805 -1.815 0.892
C -2.574 0.329 -0.341
N 1.091 -2.265 0.936
C -3.317 2.357 -1.065
N 3.260 -3.044 1.496
H -1.897 3.960 -1.205
C -0.999 2.138 -0.504
H 1.497 -4.018 1.943
C 1.933 -3.146 1.476

Structure: O=C(Oc1cccnc1)c1ncncn1